## Acidities of Oc1ccccc1Br (computed, gas phase, 298.15 K, machine-learned potential, ±0.02 eV)

ion formed: atom; deprotonation enthalpy (eV)
- [O-]c1ccccc1Br: O; 14.876